Geometry, computed (gas phase, Å, at the energy minimum)

24
C7H12N2O2S
C -0.986 -0.626 1.458
H 2.478 -1.799 -1.517
H 1.345 -0.072 0.139
O -0.541 -0.503 -2.752
N 1.048 -1.076 3.064
H -0.919 1.659 -0.954
C 0.145 -0.904 2.362
H -1.778 -1.332 1.709
H -2.406 0.919 1.087
S 0.736 -0.336 -2.113
H -1.375 -0.888 -0.523
H 0.735 2.179 -0.638
C -1.478 0.814 1.655
H 0.446 1.765 1.784
O 1.670 0.629 -2.615
H 1.689 -2.209 -3.067
H -1.711 0.985 2.706
C -0.058 1.516 -0.297
C 0.402 0.065 -0.399
H 0.872 -2.604 -1.522
C 1.528 -1.908 -2.034
H -0.836 2.826 1.230
C -0.444 1.813 1.151
N -0.562 -0.913 0.086
SMILES: CS(=O)(=O)[C@H]1CCC[C@H](C#N)N1

30
C11H14N2O3
H 3.383 0.811 -3.755
C -1.281 -3.316 1.140
C -2.001 -0.990 2.481
H 0.953 2.304 0.400
N 0.134 0.503 -0.074
H 0.125 -0.247 -0.747
O 1.427 -0.472 -2.231
H -2.699 -4.303 2.410
C 2.247 0.406 -2.018
H -3.337 -2.232 3.605
H -1.625 3.552 -1.657
H -2.254 -0.075 2.996
C 0.786 1.703 -0.495
C 3.566 0.447 -2.745
H -1.852 2.116 -0.635
C -2.597 -2.197 2.819
H -0.990 -4.221 0.625
H 0.064 -2.094 0.017
O -0.513 1.330 1.935
C -1.174 2.931 -0.889
H 4.298 1.091 -2.264
C -2.238 -3.362 2.147
N 2.054 1.406 -1.109
O 0.040 2.436 -1.434
H -0.986 3.525 0.008
C -0.457 0.399 1.147
H 2.718 2.159 -1.112
H 3.954 -0.564 -2.817
C -0.691 -2.107 0.792
C -1.054 -0.937 1.460
SMILES: CO[C@H](NC(C)=O)NC(=O)c1ccccc1

37
C15H13Cl2F3N2O2
N -0.591 3.569 4.136
H -2.241 4.705 4.498
O 1.857 -1.071 -2.940
H -2.558 -3.417 -0.337
H 1.937 1.035 -0.339
F 3.571 0.097 -3.756
C 2.520 -0.691 -4.038
Cl 0.095 -3.054 -1.470
C -1.872 3.863 3.929
C 1.356 -0.004 -2.113
H 2.816 -0.964 0.866
F 2.967 -1.774 -4.645
H 0.686 -2.220 1.071
H -3.730 3.444 2.917
C 0.282 -0.187 1.327
H 2.490 -1.965 -0.548
C -0.785 1.836 2.635
C -2.697 3.161 3.052
C 2.252 0.148 -0.894
F 1.760 -0.008 -4.896
H -3.039 -2.509 1.112
C -0.144 0.749 1.958
C -2.210 -2.756 0.455
H -1.432 -3.289 0.998
C -1.694 -1.486 -0.159
H 1.333 0.914 -2.698
O -2.347 -0.470 -0.184
C -0.250 -1.473 -0.713
C 0.731 -1.298 0.488
Cl -1.109 -0.518 -3.130
C 2.168 -1.080 -0.001
H 3.273 0.315 -1.229
N -0.038 2.549 3.486
C -2.136 2.104 2.375
C -0.078 -0.315 -1.699
H -0.460 0.564 -1.181
H -2.681 1.495 1.668
SMILES: CC(=O)[C@]1(Cl)[C@H](C#Cc2cccnn2)CC[C@@H](OC(F)(F)F)[C@H]1Cl

37
C15H13Cl2F3N2O2
C 0.290 0.414 -1.061
H -2.574 -0.900 -2.211
C 1.721 -0.158 -1.237
C -2.586 0.021 -1.623
C 1.735 -2.066 5.413
C -0.314 0.653 -2.447
N 3.360 -0.694 4.297
F -3.398 2.098 -5.279
C -3.007 2.202 -4.024
H -0.476 -1.553 -0.937
H -1.850 2.044 -1.906
Cl 0.281 1.934 -0.120
C 2.885 0.490 -0.564
C -1.773 1.064 -2.375
H 2.740 0.482 0.518
Cl 0.648 1.848 -3.348
H 2.965 1.530 -0.877
H 3.784 -0.059 -0.825
N 2.582 -0.617 3.224
O -2.253 1.135 -3.730
C 0.923 -1.991 4.306
F -4.100 2.283 -3.248
C 0.045 -0.931 0.979
H -0.224 -0.282 -3.000
C -2.024 -0.238 -0.231
O 1.807 -1.155 -1.915
F -2.356 3.356 -3.876
C -0.556 -0.651 -0.321
H -0.039 -2.479 4.254
H -2.586 -1.032 0.258
C 2.953 -1.393 5.355
H 1.451 -2.620 6.295
H -3.620 0.357 -1.565
H -2.109 0.652 0.393
C 1.396 -1.244 3.222
C 0.635 -1.097 2.019
H 3.645 -1.403 6.185
SMILES: CC(=O)[C@]1(Cl)[C@@H](C#Cc2cccnn2)CC[C@H](OC(F)(F)F)[C@H]1Cl